Computed effects of one substituent (isolated molecules, 298.15 K, from a machine-learned potential, ±2 kJ/mol)

Bond dissociation enthalpy:

substituent	molecule	product	bond dissociation enthalpy (kJ/mol)
carboxy	NCNc1cccc(C(=O)O)c1	N[CH]Nc1cccc(C(=O)O)c1 + [H]	378
chloro	NCNc1cccc(Cl)c1	N[CH]Nc1cccc(Cl)c1 + [H]	379
mercapto	NCNc1cccc(S)c1	N[CH]Nc1cccc(S)c1 + [H]	379
methoxy	COc1cccc(NCN)c1	COc1cccc(N[CH]N)c1 + [H]	379
hydroxymethyl	NCNc1cccc(CO)c1	N[CH]Nc1cccc(CO)c1 + [H]	379
phenyl	NCNc1cccc(-c2ccccc2)c1	N[CH]Nc1cccc(-c2ccccc2)c1 + [H]	379
methoxycarbonyl	COC(=O)c1cccc(NCN)c1	COC(=O)c1cccc(N[CH]N)c1 + [H]	379
ethynyl	C#Cc1cccc(NCN)c1	C#Cc1cccc(N[CH]N)c1 + [H]	379
acetyl	CC(=O)c1cccc(NCN)c1	CC(=O)c1cccc(N[CH]N)c1 + [H]	379
methylsulfonyl	CS(=O)(=O)c1cccc(NCN)c1	CS(=O)(=O)c1cccc(N[CH]N)c1 + [H]	379
methyl	Cc1cccc(NCN)c1	Cc1cccc(N[CH]N)c1 + [H]	379
amino	NCNc1cccc(N)c1	N[CH]Nc1cccc(N)c1 + [H]	379
ethyl	CCc1cccc(NCN)c1	CCc1cccc(N[CH]N)c1 + [H]	379
tert-butyl	CC(C)(C)c1cccc(NCN)c1	CC(C)(C)c1cccc(N[CH]N)c1 + [H]	380
carbamoyl	NCNc1cccc(C(N)=O)c1	N[CH]Nc1cccc(C(N)=O)c1 + [H]	380
dimethylamino	CN(C)c1cccc(NCN)c1	CN(C)c1cccc(N[CH]N)c1 + [H]	381
benzyl	NCNc1cccc(Cc2ccccc2)c1	N[CH]Nc1cccc(Cc2ccccc2)c1 + [H]	382
acetoxy	CC(=O)Oc1cccc(NCN)c1	CC(=O)Oc1cccc(N[CH]N)c1 + [H]	382
methylthio	CSc1cccc(NCN)c1	CSc1cccc(N[CH]N)c1 + [H]	383
trifluoromethyl	NCNc1cccc(C(F)(F)F)c1	N[CH]Nc1cccc(C(F)(F)F)c1 + [H]	383

substituent	molecule	product	bond dissociation enthalpy (kJ/mol)
formyl	NC(C=O)NC(=O)c1ccccc1	N[C](C=O)NC(=O)c1ccccc1 + [H]	299
acetyl	CC(=O)C(N)NC(=O)c1ccccc1	CC(=O)[C](N)NC(=O)c1ccccc1 + [H]	308
nitro	NC(NC(=O)c1ccccc1)[N+](=O)[O-]	N[C](NC(=O)c1ccccc1)[N+](=O)[O-] + [H]	310
methoxycarbonyl	COC(=O)C(N)NC(=O)c1ccccc1	COC(=O)[C](N)NC(=O)c1ccccc1 + [H]	314
vinyl	C=CC(N)NC(=O)c1ccccc1	C=C[C](N)NC(=O)c1ccccc1 + [H]	321
cyano	N#CC(N)NC(=O)c1ccccc1	N#C[C](N)NC(=O)c1ccccc1 + [H]	340
carbamoyl	NC(=O)C(N)NC(=O)c1ccccc1	N[C](NC(=O)c1ccccc1)C(N)=O + [H]	342
carboxy	NC(NC(=O)c1ccccc1)C(=O)O	N[C](NC(=O)c1ccccc1)C(=O)O + [H]	349
methylsulfonyl	CS(=O)(=O)C(N)NC(=O)c1ccccc1	CS(=O)(=O)[C](N)NC(=O)c1ccccc1 + [H]	362
acetamido	CC(=O)NC(N)NC(=O)c1ccccc1	CC(=O)N[C](N)NC(=O)c1ccccc1 + [H]	373
aminomethyl	NCC(N)NC(=O)c1ccccc1	NC[C](N)NC(=O)c1ccccc1 + [H]	379
trifluoromethyl	NC(NC(=O)c1ccccc1)C(F)(F)F	N[C](NC(=O)c1ccccc1)C(F)(F)F + [H]	381
bromo	NC(Br)NC(=O)c1ccccc1	N[C](Br)NC(=O)c1ccccc1 + [H]	383
tert-butyl	CC(C)(C)C(N)NC(=O)c1ccccc1	CC(C)(C)[C](N)NC(=O)c1ccccc1 + [H]	384
chloro	NC(Cl)NC(=O)c1ccccc1	N[C](Cl)NC(=O)c1ccccc1 + [H]	386
hydroxy	NC(O)NC(=O)c1ccccc1	N[C](O)NC(=O)c1ccccc1 + [H]	386
ethyl	CCC(N)NC(=O)c1ccccc1	CC[C](N)NC(=O)c1ccccc1 + [H]	389
methyl	CC(N)NC(=O)c1ccccc1	C[C](N)NC(=O)c1ccccc1 + [H]	389
H	NCNC(=O)c1ccccc1	N[CH]NC(=O)c1ccccc1 + [H]	390
acetoxy	CC(=O)OC(N)NC(=O)c1ccccc1	CC(=O)O[C](N)NC(=O)c1ccccc1 + [H]	395

Proton affinity:

substituent	molecule	product	proton affinity (kJ/mol)
cyano	N#CCNc1cccc(CN)c1	N#CC[NH2+]c1cccc(CN)c1	876
fluoro	NCc1cccc(NCF)c1	NCc1cccc([NH2+]CF)c1	883
bromo	NCc1cccc(NCBr)c1	NCc1cccc([NH2+]CBr)c1	886
chloro	NCc1cccc(NCCl)c1	NCc1cccc([NH2+]CCl)c1	888
trifluoromethyl	NCc1cccc(NCC(F)(F)F)c1	NCc1cccc([NH2+]CC(F)(F)F)c1	893
methylsulfonyl	CS(=O)(=O)CNc1cccc(CN)c1	CS(=O)(=O)C[NH2+]c1cccc(CN)c1	897
hydroxy	NCc1cccc(NCO)c1	NCc1cccc([NH2+]CO)c1	915
formyl	NCc1cccc(NCC=O)c1	NCc1cccc([NH2+]CC=O)c1	918
carboxy	NCc1cccc(NCC(=O)O)c1	NCc1cccc([NH2+]CC(=O)O)c1	921
acetoxy	CC(=O)OCNc1cccc(CN)c1	CC(=O)OC[NH2+]c1cccc(CN)c1	922
H	CNc1cccc(CN)c1	C[NH2+]c1cccc(CN)c1	930
carbamoyl	NCc1cccc(NCC(N)=O)c1	NCc1cccc([NH2+]CC(N)=O)c1	940
vinyl	C=CCNc1cccc(CN)c1	C=CC[NH2+]c1cccc(CN)c1	940
methyl	CCNc1cccc(CN)c1	CC[NH2+]c1cccc(CN)c1	942
ethyl	CCCNc1cccc(CN)c1	CCC[NH2+]c1cccc(CN)c1	945
amino	NCNc1cccc(CN)c1	NC[NH2+]c1cccc(CN)c1	947
isopropyl	CC(C)CNc1cccc(CN)c1	CC(C)C[NH2+]c1cccc(CN)c1	947
cyclopropyl	NCc1cccc(NCC2CC2)c1	NCc1cccc([NH2+]CC2CC2)c1	950
phenyl	NCc1cccc(NCc2ccccc2)c1	NCc1cccc([NH2+]Cc2ccccc2)c1	950
aminomethyl	NCCNc1cccc(CN)c1	NCC[NH2+]c1cccc(CN)c1	967